# Deprotonation enthalpies, calculated (isolated molecules, 298.15 K, ±0.5 kcal/mol)

## NC(CBr)CC(=O)O

ion formed	atom	deprotonation enthalpy (kcal/mol)
NC(CBr)CC(=O)[O-]	O	335.7
NC([CH-]C(=O)O)CBr	C	356.8

## OB(O)C(F)CC1CC1

ion formed	atom	deprotonation enthalpy (kcal/mol)
[O-]B(O)C(F)CC1CC1	O	354.1